**Dissociation curves of O=C(CF)NO and toluene (Cc1ccccc1), N···C, calculated (isolated molecules, molecules kept rigid in the shapes that they have in contact, zero with the same shapes far apart, machine-learned potential, ±0.4 kJ/mol)**

distance (Å): energy (kJ/mol)
2.99: -12
3.19: -23
3.39: -25
3.59: -24
3.79: -21
4.09: -16
4.39: -12
4.89: -7
5.39: -4
6.39: -2
7.39: -1
9.39: 0